## Reaction energies, computed (gas phase, 298.15 K, ±0.6 kcal/mol)

reaction: type; ΔH (kcal/mol)
NCCC(N)CC(=O)O → CC(N)CCN + carbon dioxide, O=C=O: loss of carbon dioxide; -5.9
NCCC(N)CC(=O)O + methylamine, CN → CNC(=O)CC(N)CCN + water, O: condensation of the acid with methylamine; -6.6
NCCC(N)CC(=O)O + chlorine, ClCl → NCCC(N)C(Cl)C(=O)O + hydrogen chloride, Cl: chlorination of a saturated carbon; -26.2
NCCC(N)CC(=O)O + methane, C → CCC(N)CC(=O)O + methylamine, CN: exchange of groups with methane; 4.4
Fc1ncccc1Oc1ccccc1 + chlorine, ClCl → Fc1nc(Cl)ccc1Oc1ccccc1 + hydrogen chloride, Cl: chlorination of the aromatic ring; -29.2
Fc1ncccc1Oc1ccccc1 + nitric acid, O[N+](=O)[O-] → O=[N+]([O-])c1ccccc1Oc1cccnc1F + water, O: nitration of the aromatic ring with nitric acid; -24.2
Fc1ncccc1Oc1ccccc1 + nitric acid, O[N+](=O)[O-] → O=[N+]([O-])c1cnc(F)c(Oc2ccccc2)c1 + water, O: nitration of the aromatic ring with nitric acid; -27.5
Fc1ncccc1Oc1ccccc1 + chlorine, ClCl → Fc1ncccc1Oc1ccc(Cl)cc1 + hydrogen chloride, Cl: chlorination of the aromatic ring; -28.8
O=S(=O)(Nc1ccccn1)c1ccccn1 + nitric acid, O[N+](=O)[O-] → O=[N+]([O-])c1cccc(NS(=O)(=O)c2ccccn2)n1 + water, O: nitration of the aromatic ring with nitric acid; -28.1
O=S(=O)(Nc1ccccn1)c1ccccn1 + chlorine, ClCl → O=S(=O)(Nc1ccc(Cl)cn1)c1ccccn1 + hydrogen chloride, Cl: chlorination of the aromatic ring; -28.0
O=S(=O)(Nc1ccccn1)c1ccccn1 + chlorine, ClCl → O=S(=O)(Nc1ccccn1)c1cc(Cl)ccn1 + hydrogen chloride, Cl: chlorination of the aromatic ring; -28.3
O=S(=O)(Nc1ccccn1)c1ccccn1 + nitric acid, O[N+](=O)[O-] → O=[N+]([O-])c1cccc(S(=O)(=O)Nc2ccccn2)n1 + water, O: nitration of the aromatic ring with nitric acid; -26.7
NCC(=O)C1CO1 + methanol, CO → COC(O)(CN)C1CO1: addition of methanol to the carbonyl group; -11.6
NCC(=O)C1CO1 + methylamine, CN → CN=C(CN)C1CO1 + water, O: imine formation with methylamine; 1.4
NCC(=O)C1CO1 + hydrogen cyanide, C#N → N#CC(O)(CN)C1CO1: addition of hydrogen cyanide to the carbonyl group; -13.9
NCC(=O)C1CO1 + water, O → NCC(O)(O)C1CO1: hydration of the carbonyl group; -10.2
O=C=C(CF)C(F)(F)F + methane, C → CC(=C=O)C(F)(F)F + fluoromethane, CF: exchange of groups with methane; 3.7
O=C=C(CF)C(F)(F)F + methane, C → CC(=C=O)CF + fluoroform, FC(F)F: exchange of groups with methane; 4.1
O=C=C(CF)C(F)(F)F + chlorine, ClCl → O=C=C(C(F)Cl)C(F)(F)F + hydrogen chloride, Cl: chlorination of a saturated carbon; -26.4
CSCC(=O)CCCO + methane, C → CCSC + O=CCCCO: exchange of groups with methane; 11.4
CSCC(=O)CCCO + methanol, CO → COC(O)(CCCO)CSC: addition of methanol to the carbonyl group; -5.9
CSCC(=O)CCCO + chlorine, ClCl → O=C(CCCO)CSCCl + hydrogen chloride, Cl: chlorination of a saturated carbon; -26.4
CSCC(=O)CCCO + methylamine, CN → CN=C(CCCO)CSC + water, O: imine formation with methylamine; 2.0
C#Cc1nc(S(C)(=O)=O)c[nH]1 + chlorine, ClCl → C#Cc1nc(S(C)(=O)=O)c(Cl)[nH]1 + hydrogen chloride, Cl: chlorination of the aromatic ring; -22.9
C#Cc1nc(S(C)(=O)=O)c[nH]1 + methane, C → acetylene, C#C + Cc1nc(S(C)(=O)=O)c[nH]1: exchange of groups with methane; 3.3
C#Cc1nc(S(C)(=O)=O)c[nH]1 + chlorine, ClCl → C#Cc1nc(S(=O)(=O)CCl)c[nH]1 + hydrogen chloride, Cl: chlorination of a saturated carbon; -23.3
C#Cc1nc(S(C)(=O)=O)c[nH]1 + nitric acid, O[N+](=O)[O-] → C#Cc1nc(S(C)(=O)=O)c([N+](=O)[O-])[nH]1 + water, O: nitration of the aromatic ring with nitric acid; -19.7
COC(Cl)CP(C)C → COC=CP(C)C + hydrogen chloride, Cl: loss of hydrogen chloride; 14.1
COC(Cl)CP(C)C + methane, C → COC(C)Cl + CP(C)C: exchange of groups with methane; 1.8
COC(Cl)CP(C)C + chlorine, ClCl → COC(Cl)(Cl)CP(C)C + hydrogen chloride, Cl: chlorination of a saturated carbon; -27.9
COC(Cl)CP(C)C + chlorine, ClCl → CP(C)CC(Cl)OCCl + hydrogen chloride, Cl: chlorination of a saturated carbon; -30.5